**Computed conformers of S=C(NS)Nc1ccccc1 (gas phase, atoms numbered as in the SMILES, hydrogens last, from a machine-learned potential, ±0.4 kJ/mol)**

conformer: shape | energy above the lowest (kJ/mol)
- 1: S1-C2-N3-S4 178°; C2-N3-S4-H13 -85°; S1-C2-N5-C6 1°; C2-N5-C6-C7 167° | 0.0
- 2: S1-C2-N3-S4 -140°; C2-N3-S4-H13 -105°; S1-C2-N5-C6 -150°; C2-N5-C6-C7 -150° | 10.9
- 3: S1-C2-N3-S4 -3°; C2-N3-S4-H13 67°; S1-C2-N5-C6 176°; C2-N5-C6-C7 134° | 10.9
- 4: S1-C2-N3-S4 -139°; C2-N3-S4-H13 69°; S1-C2-N5-C6 -156°; C2-N5-C6-C7 34° | 13.5

19
S=C(NS)Nc1ccccc1 conformer 1, 0.0 kJ/mol
S -1.1627 -2.6976 -1.0536
C -0.2130 -2.1876 0.2043
N 0.2534 -3.1546 1.0806
S 1.2648 -2.9296 2.4026
N 0.1787 -0.9400 0.5206
C -0.0912 0.3099 -0.0721
C 0.2658 1.4264 0.6896
C 0.0727 2.7062 0.1949
C -0.4828 2.8893 -1.0675
C -0.8331 1.7776 -1.8212
C -0.6408 0.4857 -1.3396
H -0.0146 -4.0898 0.8220
H 2.4599 -2.9796 1.7827
H 0.7149 -0.8821 1.3767
H 0.6932 1.2858 1.6748
H 0.3529 3.5582 0.7975
H -0.6386 3.8851 -1.4561
H -1.2624 1.9060 -2.8046
H -0.9169 -0.3693 -1.9315

19
S=C(NS)Nc1ccccc1 conformer 2, 10.9 kJ/mol
S -1.4088 2.2480 -3.0781
C -0.6933 1.0884 -2.1392
N 0.5134 0.5320 -2.5069
S 0.8779 -1.1220 -2.3296
N -1.2469 0.6462 -0.9832
C -0.5705 0.1539 0.1619
C -1.2081 -0.7989 0.9509
C -0.5916 -1.2679 2.1039
C 0.6666 -0.7994 2.4665
C 1.2963 0.1585 1.6785
C 0.6782 0.6475 0.5338
H 0.8577 0.9413 -3.3615
H 1.6985 -1.0255 -1.2717
H -2.1752 1.0082 -0.8364
H -2.1746 -1.1774 0.6481
H -1.0905 -2.0094 2.7112
H 1.1493 -1.1724 3.3580
H 2.2662 0.5417 1.9628
H 1.1555 1.4072 -0.0691

19
S=C(NS)Nc1ccccc1 conformer 3, 10.9 kJ/mol
S 1.8555 -1.0868 -3.2883
C 1.2978 -0.7734 -1.7656
N 1.9358 -1.1631 -0.6207
S 3.3506 -2.0745 -0.5872
N 0.1549 -0.0563 -1.5657
C -0.4967 0.2411 -0.3474
C -0.9229 1.5485 -0.1163
C -1.6109 1.8603 1.0493
C -1.8593 0.8772 2.0011
C -1.4340 -0.4261 1.7694
C -0.7675 -0.7526 0.5941
H 1.6619 -0.7229 0.2436
H 4.1850 -1.1701 -1.1269
H -0.2010 0.3611 -2.4087
H -0.7084 2.3133 -0.8504
H -1.9415 2.8750 1.2177
H -2.3847 1.1233 2.9122
H -1.6391 -1.2002 2.4948
H -0.4756 -1.7738 0.3950

19
S=C(NS)Nc1ccccc1 conformer 4, 13.5 kJ/mol
S -0.1647 0.0300 3.9934
C 0.2417 -0.1327 2.3976
N 1.1433 -1.1048 2.0037
S 2.3551 -0.8239 0.8406
N -0.2848 0.6581 1.4347
C -0.4285 0.3911 0.0487
C -0.6843 -0.8934 -0.4238
C -0.8445 -1.1007 -1.7879
C -0.7769 -0.0344 -2.6785
C -0.5480 1.2494 -2.1964
C -0.3670 1.4633 -0.8359
H 1.4414 -1.6524 2.7966
H 3.1205 0.0245 1.5520
H -0.8455 1.4050 1.8111
H -0.7526 -1.7184 0.2698
H -1.0362 -2.0995 -2.1531
H -0.9068 -0.2020 -3.7376
H -0.4977 2.0855 -2.8791
H -0.1645 2.4553 -0.4557